Computed electron affinities of radicals (gas phase, 298.15 K, ±0.6 kcal/mol):

{"radical": "C#Cc1cccc([N]Cc2ccccc2)c1", "anion": "C#Cc1cccc([N-]Cc2ccccc2)c1", "electron_affinity_kcal_per_mol": 47.0}
{"radical": "[C]#Cc1cccc(NCc2ccccc2)c1", "anion": "[C-]#Cc1cccc(NCc2ccccc2)c1", "electron_affinity_kcal_per_mol": 72.0}